**Conformers, calculated (isolated molecules, atoms numbered as in the SMILES, hydrogens last, ±0.4 kJ/mol)**

CO[C@@H]1C[C@@]2(Cl)[C@H](CO[C@@](F)(Cc3ccccc3)[C@@]2(F)Br)O1:

conformer  shape                                                        energy above the lowest (kJ/mol)
1          C1-O2-C3-C4 -176°; O9-C10-C12-C13 57°; C10-C12-C13-C14 110°  0.00
2          C1-O2-C3-C4 71°; O9-C10-C12-C13 -48°; C10-C12-C13-C14 102°   6.11
3          C1-O2-C3-C4 -174°; O9-C10-C12-C13 -67°; C10-C12-C13-C14 87°  6.49
4          C1-O2-C3-C4 -176°; O9-C10-C12-C13 -60°; C10-C12-C13-C14 89°  7.22
5          C1-O2-C3-C4 72°; O9-C10-C12-C13 53°; C10-C12-C13-C14 105°    7.46

CO[C@@H]1C[C@@]2(NS(=O)(=O)c3nnn[nH]3)CC[C@@H]12:

conformer  shape                                                                                                      energy above the lowest (kJ/mol)
1          C1-O2-C3-C4 172°; C4-C5-N6-S7 -71°; C5-N6-S7-O8 -33°; N6-S7-C10-N11 93°; hydrogen bond N14-H···O2 1.82 Å   0.00
2          C1-O2-C3-C4 178°; C4-C5-N6-S7 -41°; C5-N6-S7-O8 -171°; N6-S7-C10-N11 -47°                                  0.82
3          C1-O2-C3-C4 -77°; C4-C5-N6-S7 -94°; C5-N6-S7-O8 -46°; N6-S7-C10-N11 47°                                    3.03
4          C1-O2-C3-C4 177°; C4-C5-N6-S7 50°; C5-N6-S7-O8 144°; N6-S7-C10-N11 -160°; hydrogen bond N14-H···O2 1.83 Å  7.00
5          C1-O2-C3-C4 -78°; C4-C5-N6-S7 84°; C5-N6-S7-O8 -180°; N6-S7-C10-N11 -53°                                   8.61

CO[C@@H]1C[C@]2(NS(=O)(=O)c3nnn[nH]3)CC[C@H]12:

conformer  shape                                                                     energy above the lowest (kJ/mol)
1          C1-O2-C3-C4 -76°; C4-C5-N6-S7 138°; C5-N6-S7-O8 42°; N6-S7-C10-N11 -34°   0.00
2          C1-O2-C3-C4 175°; C4-C5-N6-S7 87°; C5-N6-S7-O8 -178°; N6-S7-C10-N11 30°   0.85
3          C1-O2-C3-C4 175°; C4-C5-N6-S7 -71°; C5-N6-S7-O8 49°; N6-S7-C10-N11 -56°   2.78
4          C1-O2-C3-C4 -74°; C4-C5-N6-S7 174°; C5-N6-S7-O8 -172°; N6-S7-C10-N11 40°  6.10
5          C1-O2-C3-C4 -73°; C4-C5-N6-S7 -79°; C5-N6-S7-O8 -178°; N6-S7-C10-N11 54°  7.74

CO[C@@H]1C[C@@]2(OC)CCC[C@@H](S(N)(=O)=O)[C@@H]2CN1:

conformer  shape                                                                                                                                                                                                                                          energy above the lowest (kJ/mol)
1          C1-O2-C3-C4 -85°; C4-C5-O6-C7 58°; C10-C11-S12-N13 -52°; C11-S12-N13-H35 111°; O2 on C3 axial; O6 on C5 axial; C8 on C5 equatorial; C11 on C16 equatorial; C4 on C5 equatorial; O6 on C5 axial; S12 on C11 equatorial; C17 on C16 equatorial   0.00
2          C1-O2-C3-C4 -84°; C4-C5-O6-C7 58°; C10-C11-S12-N13 73°; C11-S12-N13-H35 113°; O2 on C3 axial; O6 on C5 axial; C8 on C5 equatorial; C11 on C16 equatorial; C4 on C5 equatorial; O6 on C5 axial; S12 on C11 equatorial; C17 on C16 equatorial    0.74
3          C1-O2-C3-C4 113°; C4-C5-O6-C7 59°; C10-C11-S12-N13 -159°; C11-S12-N13-H35 113°; O2 on C3 axial; O6 on C5 axial; C8 on C5 equatorial; C11 on C16 equatorial; C4 on C5 equatorial; O6 on C5 axial; S12 on C11 equatorial; C17 on C16 equatorial  15.16
4          C1-O2-C3-C4 -174°; C4-C5-O6-C7 49°; C10-C11-S12-N13 59°; C11-S12-N13-H35 -111°                                                                                                                                                                 19.26